Conformers, calculated (gas phase, atoms numbered as in the SMILES, hydrogens last, from a machine-learned potential, ±0.1 kcal/mol)

COC(=O)C(C)(C)CC(C)=O:

{"conformer": "1", "shape": "C1-O2-C3-O4 3°; O2-C3-C5-C6 -98°; C3-C5-C8-C9 -56°; C5-C8-C9-C10 179°", "delta_e_kcal_per_mol": 0.00}
{"conformer": "2", "shape": "C1-O2-C3-O4 5°; O2-C3-C5-C6 161°; C3-C5-C8-C9 54°; C5-C8-C9-C10 171°", "delta_e_kcal_per_mol": 0.14}
{"conformer": "3", "shape": "C1-O2-C3-O4 0°; O2-C3-C5-C6 -173°; C3-C5-C8-C9 -70°; C5-C8-C9-C10 65°", "delta_e_kcal_per_mol": 1.60}
{"conformer": "4", "shape": "C1-O2-C3-O4 0°; O2-C3-C5-C6 -60°; C3-C5-C8-C9 -180°; C5-C8-C9-C10 -180°", "delta_e_kcal_per_mol": 1.73}

C=C[C@@H]1C(=O)N[C@H]1COC:

{"conformer": "1", "shape": "C1-C2-C3-C4 -128°; N6-C7-C8-O9 -69°; C7-C8-O9-C10 179°", "delta_e_kcal_per_mol": 0.00}
{"conformer": "2", "shape": "C1-C2-C3-C4 120°; N6-C7-C8-O9 -69°; C7-C8-O9-C10 176°", "delta_e_kcal_per_mol": 0.45}
{"conformer": "3", "shape": "C1-C2-C3-C4 -12°; N6-C7-C8-O9 173°; C7-C8-O9-C10 -180°", "delta_e_kcal_per_mol": 0.79}
{"conformer": "4", "shape": "C1-C2-C3-C4 -128°; N6-C7-C8-O9 54°; C7-C8-O9-C10 179°", "delta_e_kcal_per_mol": 1.27}

CCOCc1cnnnc1F:

{"conformer": "1", "shape": "C1-C2-O3-C4 -180°; C2-O3-C4-C5 -180°; O3-C4-C5-C6 0°", "delta_e_kcal_per_mol": 0.00}
{"conformer": "2", "shape": "C1-C2-O3-C4 179°; C2-O3-C4-C5 -81°; O3-C4-C5-C6 -15°", "delta_e_kcal_per_mol": 0.85}
{"conformer": "3", "shape": "C1-C2-O3-C4 -71°; C2-O3-C4-C5 -172°; O3-C4-C5-C6 1°", "delta_e_kcal_per_mol": 1.19}
{"conformer": "4", "shape": "C1-C2-O3-C4 76°; C2-O3-C4-C5 177°; O3-C4-C5-C6 0°", "delta_e_kcal_per_mol": 1.21}
{"conformer": "5", "shape": "C1-C2-O3-C4 -179°; C2-O3-C4-C5 -72°; O3-C4-C5-C6 109°", "delta_e_kcal_per_mol": 1.99}

CCCC(=O)SCS:

{"conformer": "1", "shape": "C1-C2-C3-C4 65°; C2-C3-C4-O5 53°; C3-C4-S6-C7 179°; C4-S6-C7-S8 -76°; S6-C7-S8-H18 73°", "delta_e_kcal_per_mol": 0.00}
{"conformer": "2", "shape": "C1-C2-C3-C4 -67°; C2-C3-C4-O5 -39°; C3-C4-S6-C7 176°; C4-S6-C7-S8 -76°; S6-C7-S8-H18 73°", "delta_e_kcal_per_mol": 0.10}
{"conformer": "3", "shape": "C1-C2-C3-C4 -179°; C2-C3-C4-O5 76°; C3-C4-S6-C7 175°; C4-S6-C7-S8 -74°; S6-C7-S8-H18 74°", "delta_e_kcal_per_mol": 0.29}
{"conformer": "4", "shape": "C1-C2-C3-C4 -178°; C2-C3-C4-O5 77°; C3-C4-S6-C7 176°; C4-S6-C7-S8 79°; S6-C7-S8-H18 -71°", "delta_e_kcal_per_mol": 0.46}
{"conformer": "5", "shape": "C1-C2-C3-C4 -62°; C2-C3-C4-O5 95°; C3-C4-S6-C7 177°; C4-S6-C7-S8 77°; S6-C7-S8-H18 -72°", "delta_e_kcal_per_mol": 0.74}

O=N[C@@H](CF)Cc1ccc(C(F)(F)F)cc1:

{"conformer": "1", "shape": "O1-N2-C3-C4 -1°; N2-C3-C4-F5 -179°; N2-C3-C6-C7 -70°; C3-C6-C7-C8 84°; C9-C10-C11-F12 -90°", "delta_e_kcal_per_mol": 0.00}
{"conformer": "2", "shape": "O1-N2-C3-C4 135°; N2-C3-C4-F5 -68°; N2-C3-C6-C7 178°; C3-C6-C7-C8 106°; C9-C10-C11-F12 91°", "delta_e_kcal_per_mol": 0.12}
{"conformer": "3", "shape": "O1-N2-C3-C4 127°; N2-C3-C4-F5 -68°; N2-C3-C6-C7 69°; C3-C6-C7-C8 84°; C9-C10-C11-F12 31°", "delta_e_kcal_per_mol": 0.22}
{"conformer": "4", "shape": "O1-N2-C3-C4 -8°; N2-C3-C4-F5 -72°; N2-C3-C6-C7 -75°; C3-C6-C7-C8 80°; C9-C10-C11-F12 -150°", "delta_e_kcal_per_mol": 0.93}
{"conformer": "5", "shape": "O1-N2-C3-C4 123°; N2-C3-C4-F5 -70°; N2-C3-C6-C7 -71°; C3-C6-C7-C8 78°; C9-C10-C11-F12 91°", "delta_e_kcal_per_mol": 1.11}

CSc1cnc(NC(C)=O)cn1:

{"conformer": "1", "shape": "C1-S2-C3-C4 179°; N5-C6-N7-C8 179°; C6-N7-C8-C9 -179°", "delta_e_kcal_per_mol": 0.00}
{"conformer": "2", "shape": "C1-S2-C3-C4 -180°; N5-C6-N7-C8 179°; C6-N7-C8-C9 -179°", "delta_e_kcal_per_mol": 0.00}
{"conformer": "3", "shape": "C1-S2-C3-C4 -179°; N5-C6-N7-C8 0°; C6-N7-C8-C9 0°", "delta_e_kcal_per_mol": 4.01}
{"conformer": "4", "shape": "C1-S2-C3-C4 179°; N5-C6-N7-C8 148°; C6-N7-C8-C9 5°", "delta_e_kcal_per_mol": 4.54}